**Pair of linked rings of single atoms of Br and K, K12Br12, calculated**

Start (Å):
K (6.66, 0.02, 0.05); K (5.32, 3.20, -0.06); K (3.17, 5.33, -0.00); K (0.08, 6.37, -0.14); K (-3.34, 5.67, 0.09); K (-5.44, 3.09, -0.01); K (-6.17, -0.16, 0.02); K (-5.49, -3.10, 0.01); K (-3.25, -5.72, 0.02); K (0.05, -6.20, 0.01); K (3.14, -5.34, 0.07); K (5.41, -3.20, 0.08); Br (13.16, -0.01, -0.02); Br (12.00, 0.11, 3.24); Br (9.68, -0.10, 5.37); Br (6.52, -0.01, 6.36); Br (3.26, 0.05, 5.70); Br (1.00, -0.03, 3.03); Br (0.25, -0.03, 0.03); Br (1.17, -0.06, -3.14); Br (3.28, -0.01, -5.71); Br (6.70, 0.02, -6.23); Br (9.64, 0.13, -5.34); Br (12.08, 0.01, -3.13)

Relaxed: K12Br12
Energy released: 1082 kcal/mol, ±2%

Relaxed positions (Å):
K 9.88 1.50 0.23
K 7.32 -0.42 -2.33
K 4.07 2.44 -1.53
K 1.03 -0.13 -1.88
K -0.42 5.73 -2.80
K -2.47 6.95 0.67
K -0.10 3.06 0.34
K -2.34 -2.71 0.02
K 1.09 -4.91 2.00
K 0.59 -1.07 2.12
K 3.87 -3.06 -0.77
K 5.27 -0.27 1.74
Br 9.90 0.04 3.21
Br 8.52 -1.29 1.72
Br 6.91 -2.62 0.01
Br 2.46 1.19 0.94
Br 3.30 -2.77 2.36
Br -1.44 -3.44 2.86
Br 0.69 -3.30 -0.79
Br -1.51 0.25 0.04
Br 1.15 3.05 -2.62
Br 4.11 -0.55 -2.65
Br 6.77 1.91 -0.06
Br 10.23 0.45 -2.56

Heated to 2200 K, 1.5 ps at each temperature: K9Br9 and K3Br3

* * *

**Snake of single atoms of C and H, C6H6**

Start (Å):
H -0.04 -0.00 0.04
C 0.57 0.85 -0.13
H 1.23 1.21 0.06
C 2.00 0.66 -0.05
H 2.50 -0.15 -0.07
C 3.03 -0.84 0.10
H 3.83 -1.37 -0.05
C 4.47 -0.61 0.07
H 5.04 0.32 -0.04
C 5.53 1.01 0.02
H 6.38 1.21 0.05
C 6.88 0.43 -0.05

Relaxed: 3 C2H2
Energy released: 2981 kJ/mol, ±2%

Relaxed positions (Å):
H (-2.48, 0.45, 0.07); C (-1.42, 0.41, 0.05); H (-0.76, 1.27, 0.58); C (-0.17, 0.24, -0.05); H (2.17, 0.07, -0.04); C (3.25, 0.01, -0.04); H (3.84, -0.75, -0.79); C (4.50, 0.01, 0.05); H (6.85, -0.01, 0.07); C (7.93, 0.02, 0.05); H (8.52, 1.07, -0.04); C (9.19, -0.07, 0.03)

* * *

**Snake of single atoms of Mg, Mg12**

Start (Å):
Mg (-0.14, 0.07, 0.03); Mg (1.19, 1.90, -0.06); Mg (2.81, 2.98, -0.01); Mg (4.44, 1.53, -0.10); Mg (5.75, -0.30, 0.02); Mg (6.85, -2.08, -0.02); Mg (8.73, -2.85, 0.10); Mg (10.19, -1.28, 0.07); Mg (11.38, 0.57, 0.10); Mg (12.60, 2.37, 0.03); Mg (14.62, 2.69, 0.03); Mg (15.87, 0.88, 0.01)

Relaxed: Mg12
Energy released: 22.3 eV, ±2%

Relaxed positions (Å):
Mg 4.69 0.58 1.04
Mg 3.53 2.16 -1.23
Mg 6.26 2.96 -0.57
Mg 5.50 -0.18 -1.67
Mg 6.16 -2.20 0.58
Mg 8.28 -1.85 -1.56
Mg 9.43 -2.04 1.24
Mg 7.78 0.51 0.41
Mg 10.38 0.86 2.16
Mg 9.34 3.08 -0.00
Mg 12.18 2.55 0.46
Mg 10.73 0.04 -0.63

Heated to 2200 K, 1.5 ps at each temperature: Mg3 and 9 Mg

* * *

**Spider of single atoms of C and F, C19F20**

Start (Å):
F 1.54 -0.07 -0.02
C 0.94 1.08 -0.00
F -0.34 1.24 -0.08
C -1.24 0.62 0.02
F -1.24 -0.58 0.07
C -0.27 -1.12 -0.18
F 0.84 -1.11 -0.15
C 2.51 1.01 0.67
F 3.45 1.48 1.09
C 4.40 1.84 0.03
F 5.26 2.19 -1.01
C 1.02 2.60 0.65
F 1.39 3.58 1.10
C 1.78 4.38 0.07
F 2.07 5.16 -0.95
C -1.11 2.46 0.51
F -1.52 3.53 1.12
C -1.86 4.42 0.18
F -2.16 5.18 -1.00
C -2.55 1.04 0.65
F -3.54 1.49 0.99
C -4.27 1.89 0.08
F -5.13 2.01 -0.96
C -2.46 -1.18 0.69
F -3.58 -1.47 1.13
C -4.34 -1.82 0.10
F -5.12 -2.17 -0.90
C -1.01 -2.45 0.61
F -1.40 -3.50 1.09
C -1.68 -4.25 0.11
F -2.02 -5.18 -0.96
C 0.94 -2.54 0.76
F 1.55 -3.57 1.12
C 1.92 -4.37 0.16
F 2.17 -5.06 -0.94
C 2.43 -0.98 0.68
F 3.52 -1.46 1.04
C 4.33 -1.80 -0.03
F 5.18 -2.06 -0.91

Relaxed: C6F6, C4F5, 3 C2F2 and 3 CF
Energy released: 154.7 eV, ±2%

Relaxed positions (Å):
F 0.34 1.08 -0.29
C 1.05 1.57 0.74
F -2.52 1.44 -1.33
C -2.82 1.46 -0.08
F -1.26 -1.20 -1.50
C -0.87 -2.05 -0.59
F 0.32 -2.52 -0.84
C 2.19 0.74 1.08
F 2.95 1.15 2.10
C 3.69 1.12 -2.23
F 2.64 1.85 -2.28
C 0.67 2.73 1.28
F 1.31 3.22 2.34
C 3.60 3.79 0.02
F 4.70 4.40 -0.08
C -0.40 3.58 0.77
F -1.26 4.04 1.69
C -0.53 3.96 -0.49
F 0.21 3.65 -1.51
C -3.12 1.50 1.07
F -3.42 1.54 2.31
C -5.59 2.95 -0.07
F -5.67 2.56 -1.28
C -2.97 -1.96 0.70
F -3.22 -1.45 1.91
C -3.96 -2.04 -0.18
F -3.92 -2.51 -1.39
C -1.61 -2.40 0.46
F -1.10 -3.28 1.34
C -1.99 -5.37 -0.61
F -1.59 -6.49 -0.16
C 1.76 -3.69 2.27
F 1.16 -3.45 3.37
C 2.32 -3.91 1.24
F 2.91 -4.13 0.12
C 2.49 -0.37 0.42
F 3.50 -1.16 0.60
C 4.67 0.44 -2.18
F 5.72 -0.29 -2.12

Heated to 2200 K, 1.5 ps at each temperature: C7F7, C4F5, 3 C2F2 and 2 CF